Calculated positions (Å), molecules relaxed and distorted. Atoms in the order of the SMILES, hydrogens last

C[S@](=O)[C@@H]1C=C(c2ccco2)C1

Relaxed:
Positions:
C1 1.409 -1.887 -3.037
S2 -0.206 -1.819 -2.252
O3 -1.206 -1.836 -3.345
C4 -0.065 -0.107 -1.694
C5 0.870 0.118 -0.533
C6 -0.128 0.421 0.322
C7 -0.214 0.782 1.705
C8 -1.277 1.105 2.496
C9 -0.746 1.371 3.794
C10 0.594 1.189 3.692
O11 0.941 0.832 2.430
C12 -1.219 0.267 -0.715
H13 1.505 -2.874 -3.481
H14 1.447 -1.123 -3.813
H15 2.187 -1.734 -2.291
H16 0.036 0.513 -2.587
H17 1.943 0.057 -0.433
H18 -2.305 1.145 2.182
H19 -1.284 1.654 4.680
H20 1.402 1.270 4.396
H21 -1.942 -0.530 -0.536
H22 -1.743 1.182 -0.981

138.5 kcal/mol higher:
Positions:
C1 1.474 -1.990 -2.893
S2 -0.152 -1.828 -2.205
O3 -1.284 -1.802 -3.232
C4 -0.046 -0.192 -1.715
C5 0.791 0.000 -0.545
C6 -0.083 0.096 0.477
C7 -0.333 0.625 1.758
C8 -1.295 1.224 2.479
C9 -0.653 1.345 3.728
C10 0.669 1.361 3.721
O11 0.915 0.770 2.399
C12 -1.430 0.386 -0.811
H13 1.681 -2.816 -3.591
H14 1.542 -1.057 -3.872
H15 2.111 -1.647 -2.340
H16 0.099 0.528 -2.520
H17 1.985 0.021 -0.549
H18 -2.332 1.130 2.209
H19 -1.152 1.598 4.561
H20 1.576 1.185 4.341
H21 -1.865 -0.510 -0.571
H22 -1.749 1.379 -0.964

CC#CCC[S@](C)=O

Relaxed:
Positions:
C1 3.846 0.116 1.202
C2 2.472 0.472 0.864
C3 1.340 0.784 0.586
C4 -0.041 1.123 0.249
C5 -0.842 -0.125 -0.111
S6 -2.529 0.359 -0.534
C7 -3.057 -1.270 -1.074
O8 -2.432 1.205 -1.748
H9 4.527 0.928 0.955
H10 4.162 -0.768 0.651
H11 3.942 -0.096 2.265
H12 -0.065 1.810 -0.597
H13 -0.511 1.633 1.091
H14 -0.893 -0.821 0.727
H15 -0.414 -0.625 -0.981
H16 -2.419 -1.586 -1.896
H17 -4.085 -1.174 -1.413
H18 -3.003 -1.965 -0.239

6.2 kcal/mol higher:
Positions:
C1 3.862 0.124 1.175
C2 2.494 0.488 0.856
C3 1.336 0.794 0.558
C4 -0.029 1.130 0.234
C5 -0.817 -0.140 -0.099
S6 -2.556 0.353 -0.521
C7 -3.045 -1.255 -1.090
O8 -2.408 1.245 -1.772
H9 4.550 0.931 0.973
H10 4.152 -0.772 0.670
H11 3.967 -0.117 2.257
H12 -0.077 1.811 -0.615
H13 -0.489 1.638 1.127
H14 -0.902 -0.832 0.693
H15 -0.429 -0.641 -0.997
H16 -2.419 -1.545 -1.904
H17 -4.063 -1.148 -1.387
H18 -3.020 -1.933 -0.234

C=NCS

Relaxed:
Positions:
C1 -1.377 -0.118 -0.769
N2 -0.142 0.168 -0.776
C3 0.640 -0.337 0.334
S4 1.226 1.010 1.392
H5 -2.004 0.246 -1.576
H6 -1.848 -0.714 0.017
H7 1.494 -0.881 -0.060
H8 0.070 -0.996 0.997
H9 1.940 1.624 0.442

25.4 kcal/mol higher:
Positions:
C1 -1.373 -0.002 -0.805
N2 -0.193 0.137 -0.820
C3 0.596 -0.295 0.271
S4 1.215 0.897 1.375
H5 -2.026 0.189 -1.486
H6 -1.929 -0.690 -0.046
H7 1.445 -0.782 -0.119
H8 -0.007 -1.070 0.961
H9 1.801 1.714 0.440

CC(=O)OC(=O)CC(=O)[Si](C)(C)C

Relaxed:
Positions:
C1 2.418 -2.799 0.169
C2 1.529 -1.885 0.946
O3 0.329 -1.880 0.924
O4 2.286 -1.042 1.709
C5 1.817 0.152 2.243
O6 2.474 0.656 3.099
C7 0.552 0.739 1.681
C8 0.504 0.789 0.158
O9 1.546 0.784 -0.481
Si10 -1.164 0.865 -0.801
C11 -1.214 2.532 -1.632
C12 -2.579 0.646 0.392
C13 -1.088 -0.517 -2.042
H14 2.911 -2.208 -0.602
H15 3.188 -3.212 0.815
H16 1.827 -3.586 -0.285
H17 -0.306 0.186 2.059
H18 0.491 1.761 2.058
H19 -0.323 2.675 -2.244
H20 -2.087 2.613 -2.282
H21 -1.260 3.344 -0.906
H22 -3.533 0.691 -0.133
H23 -2.520 -0.322 0.892
H24 -2.587 1.425 1.156
H25 -0.203 -0.411 -2.670
H26 -1.968 -0.516 -2.686
H27 -1.034 -1.481 -1.535

7.4 kcal/mol higher:
Positions:
C1 2.400 -2.819 0.171
C2 1.526 -1.898 0.948
O3 0.352 -1.854 0.937
O4 2.278 -1.034 1.706
C5 1.826 0.152 2.232
O6 2.483 0.666 3.088
C7 0.536 0.720 1.692
C8 0.506 0.758 0.191
O9 1.551 0.750 -0.466
Si10 -1.121 0.881 -0.797
C11 -1.195 2.536 -1.639
C12 -2.600 0.675 0.383
C13 -1.104 -0.501 -2.020
H14 2.940 -2.233 -0.582
H15 3.164 -3.218 0.791
H16 1.787 -3.609 -0.293
H17 -0.289 0.179 2.097
H18 0.537 1.718 2.087
H19 -0.296 2.668 -2.277
H20 -2.068 2.606 -2.272
H21 -1.252 3.343 -0.883
H22 -3.501 0.679 -0.158
H23 -2.529 -0.354 0.916
H24 -2.596 1.417 1.120
H25 -0.210 -0.459 -2.674
H26 -1.987 -0.497 -2.689
H27 -1.022 -1.460 -1.522

O=CC[C@H](O)[C@@H](O)C1CC1

37.5 kcal/mol higher:
Positions:
O1 -2.363 -0.630 2.604
C2 -1.248 -0.586 2.827
C3 -0.222 -0.635 1.712
C4 -0.692 -0.562 0.341
O5 -1.733 -1.622 0.122
C6 0.284 -0.572 -0.716
O7 -0.356 -0.643 -2.039
C8 1.186 0.582 -0.760
C9 1.707 1.088 -1.963
C10 0.651 1.925 -1.186
H11 -0.834 -0.654 3.831
H12 0.479 0.204 2.001
H13 0.343 -1.612 1.808
H14 -1.364 0.337 0.269
H15 -2.369 -1.587 0.725
H16 0.875 -1.528 -0.708
H17 -1.148 -1.236 -1.886
H18 1.778 0.599 0.129
H19 2.715 1.454 -1.922
H20 1.542 0.642 -2.871
H21 1.080 2.866 -0.714
H22 -0.287 2.036 -1.636

Relaxed:
Positions:
O1 -2.428 -0.675 2.619
C2 -1.235 -0.655 2.821
C3 -0.195 -0.632 1.738
C4 -0.791 -0.550 0.346
O5 -1.648 -1.660 0.100
C6 0.258 -0.594 -0.756
O7 -0.394 -0.615 -2.009
C8 1.185 0.593 -0.708
C9 1.752 1.158 -1.976
C10 0.713 1.929 -1.208
H11 -0.852 -0.654 3.856
H12 0.468 0.214 1.939
H13 0.413 -1.537 1.844
H14 -1.354 0.383 0.241
H15 -2.396 -1.565 0.696
H16 0.842 -1.516 -0.627
H17 -1.140 -1.216 -1.905
H18 1.849 0.603 0.146
H19 2.770 1.513 -1.952
H20 1.433 0.698 -2.897
H21 1.022 2.813 -0.672
H22 -0.274 1.965 -1.641

CP(C)/C=N\O

53.2 kcal/mol higher:
Positions:
C1 1.582 -0.114 0.278
P2 -0.052 -0.654 -0.485
C3 -0.930 -1.553 0.918
C4 -1.125 0.752 -0.557
N5 -0.825 1.784 -1.262
O6 0.402 1.561 -1.721
H7 2.022 0.628 -0.379
H8 2.054 -0.955 0.571
H9 1.300 0.549 1.314
H10 -0.146 -2.434 1.129
H11 -1.937 -1.986 0.594
H12 -0.976 -0.925 1.727
H13 -2.023 0.767 0.039
H14 0.304 2.608 -2.203

Relaxed:
Positions:
C1 1.490 -0.074 0.366
P2 0.014 -0.751 -0.495
C3 -0.812 -1.582 0.922
C4 -1.060 0.722 -0.551
N5 -0.854 1.800 -1.206
O6 0.396 1.765 -1.845
H7 2.032 0.579 -0.311
H8 2.131 -0.912 0.636
H9 1.223 0.477 1.267
H10 -0.231 -2.462 1.197
H11 -1.802 -1.919 0.621
H12 -0.903 -0.933 1.793
H13 -2.024 0.702 -0.053
H14 0.399 2.587 -2.340